Molecules relaxed and distorted: computed positions (Å); atoms in the order of the SMILES, hydrogens last

# C[S@](=O)C[C@@H](C=O)C(=O)O

Relaxed:
atom  x (Å)   y (Å)   z (Å)
C1    -2.743  -0.686  -0.235
S2    -1.160  -1.190  0.423
O3    -1.082  -0.637  1.814
C4    -0.138  -0.110  -0.588
C5    1.269   -0.026  0.002
C6    2.335   -0.074  -1.082
O7    2.094   -0.359  -2.228
C8    1.476   1.227   0.856
O9    2.340   2.024   0.600
O10   0.644   1.387   1.875
H11   -3.506  -1.253  0.293
H12   -2.773  -0.917  -1.298
H13   -2.871  0.380   -0.056
H14   -0.613  0.870   -0.638
H15   -0.086  -0.540  -1.590
H16   1.459   -0.890  0.651
H17   3.353   0.151   -0.743
H18   -0.003  0.644   1.943

3.979 eV higher:
atom  x (Å)   y (Å)   z (Å)
C1    -2.779  -0.843  -0.282
S2    -1.180  -1.201  0.238
O3    -1.135  -0.616  1.832
C4    -0.262  -0.171  -0.578
C5    1.218   0.013   0.085
C6    2.411   -0.030  -1.071
O7    2.020   -0.393  -2.110
C8    1.533   1.178   0.838
O9    2.269   2.079   0.626
O10   0.668   1.310   1.885
H11   -3.578  -1.190  0.399
H12   -2.770  -0.916  -1.203
H13   -2.916  0.341   -0.086
H14   -0.606  0.905   -0.671
H15   0.152   -0.642  -1.492
H16   1.576   -0.991  0.694
H17   3.339   0.160   -0.820
H18   -0.015  0.611   1.978

# CC(=O)CC/C=C\F

3.046 eV higher:
atom  x (Å)   y (Å)   z (Å)
C1    0.559   1.632   -2.204
C2    -0.247  1.142   -0.851
O3    -0.568  1.878   0.102
C4    -0.338  -0.370  -0.741
C5    -0.898  -0.787  0.553
C6    0.060   -0.589  1.736
C7    0.559   -1.429  2.435
F8    0.344   -2.633  2.074
H9    1.528   1.212   -2.257
H10   0.130   1.223   -2.991
H11   0.607   2.813   -2.141
H12   0.608   -0.879  -0.862
H13   -1.202  -0.527  -1.599
H14   -1.232  -1.807  0.555
H15   -1.968  -0.248  0.834
H16   0.399   0.545   1.932
H17   1.461   -1.227  3.248

Relaxed:
atom  x (Å)   y (Å)   z (Å)
C1    0.567   1.641   -2.116
C2    -0.135  1.178   -0.866
O3    -0.504  1.957   -0.015
C4    -0.364  -0.313  -0.740
C5    -0.938  -0.735  0.608
C6    0.023   -0.511  1.733
C7    0.629   -1.472  2.414
F8    0.415   -2.777  2.149
H9    1.584   1.247   -2.131
H10   0.060   1.254   -3.000
H11   0.594   2.726   -2.146
H12   0.580   -0.827  -0.941
H13   -1.040  -0.601  -1.551
H14   -1.212  -1.787  0.564
H15   -1.844  -0.159  0.796
H16   0.259   0.505   2.015
H17   1.325   -1.329  3.225

# NC(=O)NCC(=O)O

Relaxed:
atom  x (Å)   y (Å)   z (Å)
N1    -2.308  -0.281  -1.457
C2    -1.119  -0.790  -0.975
O3    -0.614  -1.811  -1.400
N4    -0.544  -0.035  0.014
C5    0.799   -0.354  0.416
C6    1.436   0.867   1.018
O7    0.924   1.955   1.077
O8    2.664   0.602   1.483
H9    -2.863  0.271   -0.827
H10   -2.827  -0.945  -2.002
H11   -0.786  0.941   0.086
H12   1.403   -0.687  -0.430
H13   0.826   -1.159  1.152
H14   3.009   1.428   1.845

2.110 eV higher:
atom  x (Å)   y (Å)   z (Å)
N1    -2.308  -0.281  -1.457
C2    -1.220  -0.587  -0.889
O3    -0.614  -1.811  -1.400
N4    -0.544  -0.035  0.014
C5    0.799   -0.354  0.416
C6    1.436   0.867   1.018
O7    0.924   1.955   1.077
O8    2.664   0.602   1.483
H9    -2.863  0.271   -0.827
H10   -2.827  -0.945  -2.002
H11   -0.786  0.941   0.086
H12   1.403   -0.687  -0.430
H13   0.826   -1.159  1.152
H14   3.009   1.428   1.845